Relaxed molecules, computed positions (Å). Atoms in the order of the SMILES, hydrogens last

## C=C(COC)CO/C=C/O

22
C=C(COC)CO/C=C/O
C -0.418 -2.200 -0.576
C -0.056 -1.225 0.256
C 0.866 -1.465 1.419
O 1.974 -0.585 1.436
C 2.866 -0.833 0.370
C -0.538 0.186 0.133
O -1.416 0.309 -0.964
C -1.928 1.556 -1.163
C -1.674 2.655 -0.446
O -2.233 3.882 -0.702
H -0.032 -3.201 -0.443
H -1.107 -2.019 -1.386
H 1.205 -2.507 1.407
H 0.342 -1.284 2.358
H 3.249 -1.857 0.413
H 2.390 -0.682 -0.602
H 3.692 -0.136 0.478
H 0.317 0.859 0.011
H -1.051 0.482 1.057
H -2.603 1.574 -2.007
H -1.007 2.690 0.398
H -2.833 3.805 -1.448

Bonds of each atom but hydrogen, with their lengths:
C1: C2 1.332, H11 1.081, H12 1.079
C2: C1 1.332, C3 1.503, C6 1.496
C3: C2 1.503, O4 1.415, H13 1.096, H14 1.090
O4: C3 1.415, C5 1.412
C5: O4 1.412, H15 1.094, H16 1.093, H17 1.086
C6: C2 1.496, O7 1.410, H18 1.095, H19 1.098
O7: C6 1.410, C8 1.363
C8: O7 1.363, C9 1.337, H20 1.081
C9: C8 1.337, O10 1.372, H21 1.076
O10: C9 1.372, H22 0.960

Double bonds: C1=C2, C8=C9

## C/N=C(/CC=O)OC

17
C/N=C(/CC=O)OC
C -0.830 -0.388 2.451
N -1.243 -0.451 1.056
C -0.449 0.034 0.199
C -0.785 -0.063 -1.266
C -0.083 -1.260 -1.866
O 0.732 -1.193 -2.754
O 0.746 0.563 0.569
C 1.543 1.245 -0.399
H -1.614 -0.817 3.066
H -0.652 0.641 2.766
H 0.094 -0.944 2.616
H -0.522 0.827 -1.831
H -1.857 -0.238 -1.317
H -0.360 -2.229 -1.419
H 2.457 1.514 0.119
H 1.045 2.151 -0.742
H 1.780 0.608 -1.248

Bonds of each atom but hydrogen, with their lengths:
C1: N2 1.456, H9 1.085, H10 1.091, H11 1.091
N2: C1 1.456, C3 1.265
C3: N2 1.265, C4 1.506, O7 1.358
C4: C3 1.506, C5 1.512, H12 1.087, H13 1.087
C5: C4 1.512, O6 1.207, H14 1.102
O6: C5 1.207
O7: C3 1.358, C8 1.427
C8: O7 1.427, H15 1.084, H16 1.089, H17 1.088

Double bonds: N2=C3, C5=O6

## C=C/C=C(\C(=O)F)C(C)C

21
C=C/C=C(\C(=O)F)C(C)C
C 2.318 -0.712 -2.579
C 1.635 0.199 -1.873
C 0.835 -0.198 -0.729
C 0.095 0.577 0.092
C 0.027 2.037 -0.145
O 0.233 2.658 -1.134
F -0.326 2.702 0.985
C -0.701 0.038 1.261
C -0.421 -1.426 1.564
C -2.198 0.245 1.016
H 2.919 -0.429 -3.431
H 2.285 -1.762 -2.318
H 1.665 1.241 -2.152
H 0.868 -1.258 -0.506
H -0.421 0.625 2.138
H -0.737 -2.069 0.741
H -0.980 -1.727 2.448
H 0.637 -1.606 1.756
H -2.519 -0.338 0.152
H -2.440 1.291 0.833
H -2.772 -0.085 1.881

Bonds of each atom but hydrogen, with their lengths:
C1: C2 1.340, H11 1.080, H12 1.082
C2: C1 1.340, C3 1.451, H13 1.079
C3: C2 1.451, C4 1.350, H14 1.084
C4: C3 1.350, C5 1.481, C8 1.514
C5: C4 1.481, O6 1.186, F7 1.358
O6: C5 1.186
F7: C5 1.358
C8: C4 1.514, C9 1.521, C10 1.531, H15 1.092
C9: C8 1.521, H16 1.091, H17 1.088, H18 1.090
C10: C8 1.531, H19 1.091, H20 1.089, H21 1.089

Double bonds: C1=C2, C3=C4, C5=O6